Enthalpies of homolysis (calculated, gas phase, 298.15 K, machine-learned potential, ±0.5 kcal/mol)

**CCC=CS**

bond	radicals formed	enthalpy of homolysis (kcal/mol)
C-C	methyl radical ([CH3]) + [CH2]C=CS	72.4
C-C	ethyl radical ([CH2]C) + [CH]=CS	100.4
C-S	[CH]=CCC + sulfanyl radical ([SH])	87.0
C-H	[CH2]CC=CS + hydrogen atom ([H])	101.7
C-H	C[CH]C=CS + hydrogen atom ([H])	82.7
C-H	CC[C]=CS + hydrogen atom ([H])	108.1
C-H	CCC=[C]S + hydrogen atom ([H])	104.7
S-H	CCC=C[S] + hydrogen atom ([H])	79.4

**CNCCC1CCCN1**

bond	radicals formed	enthalpy of homolysis (kcal/mol)
C-N	methyl radical ([CH3]) + [NH]CCC1CCCN1	82.4
C-N	C[NH] + [CH2]CC1CCCN1	83.5
C-C	[CH2]NC + [CH2]C1CCCN1	83.0
C-C	[CH2]CNC + [CH]1CCCN1	83.0
C-H	[CH2]NCCC1CCCN1 + hydrogen atom ([H])	91.8
N-H	C[N]CCC1CCCN1 + hydrogen atom ([H])	94.5
C-H	CN[CH]CC1CCCN1 + hydrogen atom ([H])	90.3
C-H	CNC[CH]C1CCCN1 + hydrogen atom ([H])	100.8
C-H	CNCC[C]1CCCN1 + hydrogen atom ([H])	90.2
C-H	CNCCC1[CH]CCN1 + hydrogen atom ([H])	97.6
C-H	CNCCC1C[CH]CN1 + hydrogen atom ([H])	97.2
C-H	CNCCC1CC[CH]N1 + hydrogen atom ([H])	90.9
N-H	CNCCC1CCC[N]1 + hydrogen atom ([H])	92.1

**CC(=O)Oc1ccccc1C1CC1**

bond	radicals formed	enthalpy of homolysis (kcal/mol)
C-C	methyl radical ([CH3]) + O=[C]Oc1ccccc1C1CC1	93.9
C-O	acetyl radical (C[C]=O) + [O]c1ccccc1C1CC1	74.3
C-O	CC([O])=O + [c]1ccccc1C1CC1	99.8
C-C	CC(=O)Oc1[c]cccc1 + [CH]1CC1	114.3
C-H	[CH2]C(=O)Oc1ccccc1C1CC1 + hydrogen atom ([H])	98.6
C-H	CC(=O)Oc1[c]cccc1C1CC1 + hydrogen atom ([H])	114.6
C-H	CC(=O)Oc1c[c]ccc1C1CC1 + hydrogen atom ([H])	113.1
C-H	CC(=O)Oc1cc[c]cc1C1CC1 + hydrogen atom ([H])	113.1
C-H	CC(=O)Oc1ccc[c]c1C1CC1 + hydrogen atom ([H])	112.5
C-H	CC(=O)Oc1ccccc1[C]1CC1 + hydrogen atom ([H])	97.4
C-H	CC(=O)Oc1ccccc1C1[CH]C1 + hydrogen atom ([H])	108.6

**O=S(=O)(O)Cc1ccc(C(F)(F)F)cc1**

bond	radicals formed	enthalpy of homolysis (kcal/mol)
O-S	O=[S](=O)Cc1ccc(C(F)(F)F)cc1 + hydroxyl radical ([OH])	90.2
C-S	O=[S](=O)O + [CH2]c1ccc(C(F)(F)F)cc1	66.3
C-C	[CH2]S(=O)(=O)O + FC(F)(F)c1cc[c]cc1	106.2
C-C	O=S(=O)(O)Cc1cc[c]cc1 + F[C](F)F	110.0
C-F	O=S(=O)(O)Cc1ccc([C](F)F)cc1 + fluorine atom ([F])	118.6
O-H	[O]S(=O)(=O)Cc1ccc(C(F)(F)F)cc1 + hydrogen atom ([H])	109.0
C-H	O=S(=O)(O)[CH]c1ccc(C(F)(F)F)cc1 + hydrogen atom ([H])	93.1
C-H	O=S(=O)(O)Cc1[c]cc(C(F)(F)F)cc1 + hydrogen atom ([H])	113.9
C-H	O=S(=O)(O)Cc1c[c]c(C(F)(F)F)cc1 + hydrogen atom ([H])	114.5